# Effects of one substituent (calculated, isolated molecules, 298.15 K, ±2 kJ/mol)

## Bond dissociation enthalpy

substituent: molecule | product | bond dissociation enthalpy (kJ/mol)
- methoxy: CCOC(=O)C(N)OC | [CH2]C + COC(N)C([O])=O | 379
- acetamido: CCOC(=O)C(N)NC(C)=O | [CH2]C + CC(=O)NC(N)C([O])=O | 375
- carboxy: CCOC(=O)C(N)C(=O)O | [CH2]C + NC(C([O])=O)C(=O)O | 384
- bromo: CCOC(=O)C(N)Br | [CH2]C + NC(Br)C([O])=O | 391
- methylsulfonyl: CCOC(=O)C(N)S(C)(=O)=O | [CH2]C + CS(=O)(=O)C(N)C([O])=O | 390
- acetoxy: CCOC(=O)C(N)OC(C)=O | [CH2]C + CC(=O)OC(N)C([O])=O | 379
- nitro: CCOC(=O)C(N)[N+](=O)[O-] | [CH2]C + NC(C([O])=O)[N+](=O)[O-] | 395
- fluoro: CCOC(=O)C(N)F | [CH2]C + NC(F)C([O])=O | 387
- phenyl: CCOC(=O)C(N)c1ccccc1 | [CH2]C + NC(C([O])=O)c1ccccc1 | 377
- trifluoromethyl: CCOC(=O)C(N)C(F)(F)F | [CH2]C + NC(C([O])=O)C(F)(F)F | 385
- carbamoyl: CCOC(=O)C(N)C(N)=O | [CH2]C + NC(=O)C(N)C([O])=O | 381
- chloro: CCOC(=O)C(N)Cl | [CH2]C + NC(Cl)C([O])=O | 390

- acetyl: CC(=O)c1cocc1C(F)(F)F | CC(=O)c1co[c]c1C(F)(F)F + [H] | 508
- formyl: O=Cc1cocc1C(F)(F)F | O=Cc1co[c]c1C(F)(F)F + [H] | 510
- methylsulfonyl: CS(=O)(=O)c1cocc1C(F)(F)F | CS(=O)(=O)c1co[c]c1C(F)(F)F + [H] | 510
- fluoro: Fc1cocc1C(F)(F)F | Fc1co[c]c1C(F)(F)F + [H] | 508
- hydroxy: Oc1cocc1C(F)(F)F | Oc1co[c]c1C(F)(F)F + [H] | 504
- bromo: FC(F)(F)c1cocc1Br | FC(F)(F)c1[c]occ1Br + [H] | 508
- benzyl: FC(F)(F)c1cocc1Cc1ccccc1 | FC(F)(F)c1[c]occ1Cc1ccccc1 + [H] | 502
- methoxycarbonyl: COC(=O)c1cocc1C(F)(F)F | COC(=O)c1co[c]c1C(F)(F)F + [H] | 509
- dimethylamino: CN(C)c1cocc1C(F)(F)F | CN(C)c1co[c]c1C(F)(F)F + [H] | 504
- acetamido: CC(=O)Nc1cocc1C(F)(F)F | CC(=O)Nc1co[c]c1C(F)(F)F + [H] | 505
- cyclopropyl: FC(F)(F)c1cocc1C1CC1 | FC(F)(F)c1[c]occ1C1CC1 + [H] | 505
- carboxy: O=C(O)c1cocc1C(F)(F)F | O=C(O)c1co[c]c1C(F)(F)F + [H] | 511
- nitro: O=[N+]([O-])c1cocc1C(F)(F)F | O=[N+]([O-])c1co[c]c1C(F)(F)F + [H] | 512
- aminomethyl: NCc1cocc1C(F)(F)F | NCc1co[c]c1C(F)(F)F + [H] | 506
- chloro: FC(F)(F)c1cocc1Cl | FC(F)(F)c1[c]occ1Cl + [H] | 508
- methoxy: COc1cocc1C(F)(F)F | COc1co[c]c1C(F)(F)F + [H] | 506
- tert-butyl: CC(C)(C)c1cocc1C(F)(F)F | CC(C)(C)c1co[c]c1C(F)(F)F + [H] | 505
- ethynyl: C#Cc1cocc1C(F)(F)F | C#Cc1co[c]c1C(F)(F)F + [H] | 508
- carbamoyl: NC(=O)c1cocc1C(F)(F)F | NC(=O)c1co[c]c1C(F)(F)F + [H] | 508
- ethyl: CCc1cocc1C(F)(F)F | CCc1co[c]c1C(F)(F)F + [H] | 506
- amino: Nc1cocc1C(F)(F)F | Nc1co[c]c1C(F)(F)F + [H] | 505
- isopropyl: CC(C)c1cocc1C(F)(F)F | CC(C)c1co[c]c1C(F)(F)F + [H] | 506
- methyl: Cc1cocc1C(F)(F)F | Cc1co[c]c1C(F)(F)F + [H] | 506
- mercapto: FC(F)(F)c1cocc1S | FC(F)(F)c1[c]occ1S + [H] | 506
- methylthio: CSc1cocc1C(F)(F)F | CSc1co[c]c1C(F)(F)F + [H] | 505
- cyano: N#Cc1cocc1C(F)(F)F | N#Cc1co[c]c1C(F)(F)F + [H] | 512
- acetoxy: CC(=O)Oc1cocc1C(F)(F)F | CC(=O)Oc1co[c]c1C(F)(F)F + [H] | 507
- hydroxymethyl: OCc1cocc1C(F)(F)F | OCc1co[c]c1C(F)(F)F + [H] | 507
- trifluoromethyl: FC(F)(F)c1cocc1C(F)(F)F | FC(F)(F)c1[c]occ1C(F)(F)F + [H] | 511
- phenyl: FC(F)(F)c1cocc1-c1ccccc1 | FC(F)(F)c1[c]occ1-c1ccccc1 + [H] | 506
- H: FC(F)(F)c1ccoc1 | FC(F)(F)c1[c]occ1 + [H] | 504
- vinyl: C=Cc1cocc1C(F)(F)F | C=Cc1co[c]c1C(F)(F)F + [H] | 507

## Deprotonation enthalpy

substituent: molecule | product | deprotonation enthalpy (kJ/mol)
- trifluoromethyl: CS(=O)(=O)c1ccc(C(F)(F)F)[nH]1 | CS(=O)(=O)c1ccc(C(F)(F)F)[n-]1 | 1357
- ethynyl: C#Cc1ccc(S(C)(=O)=O)[nH]1 | C#Cc1ccc(S(C)(=O)=O)[n-]1 | 1387
- aminomethyl: CS(=O)(=O)c1ccc(CN)[nH]1 | CS(=O)(=O)c1ccc(CN)[n-]1 | 1408
- methoxy: COc1ccc(S(C)(=O)=O)[nH]1 | COc1ccc(S(C)(=O)=O)[n-]1 | 1398
- phenyl: CS(=O)(=O)c1ccc(-c2ccccc2)[nH]1 | CS(=O)(=O)c1ccc(-c2ccccc2)[n-]1 | 1388
- acetamido: CC(=O)Nc1ccc(S(C)(=O)=O)[nH]1 | CC(=O)Nc1ccc(S(C)(=O)=O)[n-]1 | 1381
- methylthio: CSc1ccc(S(C)(=O)=O)[nH]1 | CSc1ccc(S(C)(=O)=O)[n-]1 | 1392
- bromo: CS(=O)(=O)c1ccc(Br)[nH]1 | CS(=O)(=O)c1ccc(Br)[n-]1 | 1370
- cyano: CS(=O)(=O)c1ccc(C#N)[nH]1 | CS(=O)(=O)c1ccc(C#N)[n-]1 | 1342
- acetoxy: CC(=O)Oc1ccc(S(C)(=O)=O)[nH]1 | CC(=O)Oc1ccc(S(C)(=O)=O)[n-]1 | 1370
- formyl: CS(=O)(=O)c1ccc(C=O)[nH]1 | CS(=O)(=O)c1ccc(C=O)[n-]1 | 1364
- mercapto: CS(=O)(=O)c1ccc(S)[nH]1 | CS(=O)(=O)c1ccc(S)[n-]1 | 1389
- methylsulfonyl: CS(=O)(=O)c1ccc(S(C)(=O)=O)[nH]1 | CS(=O)(=O)c1ccc(S(C)(=O)=O)[n-]1 | 1341
- methyl: Cc1ccc(S(C)(=O)=O)[nH]1 | Cc1ccc(S(C)(=O)=O)[n-]1 | 1419
- hydroxymethyl: CS(=O)(=O)c1ccc(CO)[nH]1 | CS(=O)(=O)c1ccc(CO)[n-]1 | 1388
- carbamoyl: CS(=O)(=O)c1ccc(C(N)=O)[nH]1 | CS(=O)(=O)c1ccc(C(N)=O)[n-]1 | 1365
- ethyl: CCc1ccc(S(C)(=O)=O)[nH]1 | CCc1ccc(S(C)(=O)=O)[n-]1 | 1415
- fluoro: CS(=O)(=O)c1ccc(F)[nH]1 | CS(=O)(=O)c1ccc(F)[n-]1 | 1372
- amino: CS(=O)(=O)c1ccc(N)[nH]1 | CS(=O)(=O)c1ccc(N)[n-]1 | 1409
- benzyl: CS(=O)(=O)c1ccc(Cc2ccccc2)[nH]1 | CS(=O)(=O)c1ccc(Cc2ccccc2)[n-]1 | 1405
- isopropyl: CC(C)c1ccc(S(C)(=O)=O)[nH]1 | CC(C)c1ccc(S(C)(=O)=O)[n-]1 | 1412
- carboxy: CS(=O)(=O)c1ccc(C(=O)O)[nH]1 | CS(=O)(=O)c1ccc(C(=O)O)[n-]1 | 1348
- tert-butyl: CC(C)(C)c1ccc(S(C)(=O)=O)[nH]1 | CC(C)(C)c1ccc(S(C)(=O)=O)[n-]1 | 1410
- acetyl: CC(=O)c1ccc(S(C)(=O)=O)[nH]1 | CC(=O)c1ccc(S(C)(=O)=O)[n-]1 | 1373
- H: CS(=O)(=O)c1ccc[nH]1 | CS(=O)(=O)c1ccc[n-]1 | 1415
- dimethylamino: CN(C)c1ccc(S(C)(=O)=O)[nH]1 | CN(C)c1ccc(S(C)(=O)=O)[n-]1 | 1408
- hydroxy: CS(=O)(=O)c1ccc(O)[nH]1 | CS(=O)(=O)c1ccc(O)[n-]1 | 1389
- vinyl: C=Cc1ccc(S(C)(=O)=O)[nH]1 | C=Cc1ccc(S(C)(=O)=O)[n-]1 | 1400
- chloro: CS(=O)(=O)c1ccc(Cl)[nH]1 | CS(=O)(=O)c1ccc(Cl)[n-]1 | 1373
- nitro: CS(=O)(=O)c1ccc([N+](=O)[O-])[nH]1 | CS(=O)(=O)c1ccc([N+](=O)[O-])[n-]1 | 1333
- cyclopropyl: CS(=O)(=O)c1ccc(C2CC2)[nH]1 | CS(=O)(=O)c1ccc(C2CC2)[n-]1 | 1416
- methoxycarbonyl: COC(=O)c1ccc(S(C)(=O)=O)[nH]1 | COC(=O)c1ccc(S(C)(=O)=O)[n-]1 | 1384